**Conformers, calculated (gas phase, atoms numbered as in the SMILES, hydrogens last, ±0.1 kcal/mol)**

C=C/C=C\C(=O)S(C)(=O)=O:

{"conformer": "1", "shape": "C1-C2-C3-C4 -180°; C3-C4-C5-O6 0°; C4-C5-S7-C8 -179°", "delta_e_kcal_per_mol": 0.00}
{"conformer": "2", "shape": "C1-C2-C3-C4 35°; C3-C4-C5-O6 -28°; C4-C5-S7-C8 174°", "delta_e_kcal_per_mol": 5.17}
{"conformer": "3", "shape": "C1-C2-C3-C4 45°; C3-C4-C5-O6 -151°; C4-C5-S7-C8 136°", "delta_e_kcal_per_mol": 7.01}

18
C=C/C=C\C(=O)S(C)(=O)=O conformer 1, 0.00 kcal/mol
C -1.9532 -3.0990 1.2037
C -1.2201 -2.0173 0.9037
C -1.3216 -1.3946 -0.3999
C -0.6524 -0.3111 -0.8471
C 0.3242 0.4459 -0.0665
O 0.7052 0.2663 1.0652
S 1.0258 1.8567 -1.0108
C 2.1591 2.5570 0.1416
O 1.7555 1.3079 -2.1176
O -0.0436 2.7840 -1.2462
H -2.6335 -3.5312 0.4815
H -1.8875 -3.5714 2.1721
H -0.5421 -1.5897 1.6263
H -2.0191 -1.8593 -1.0886
H -0.8281 0.0487 -1.8512
H 2.9179 1.8216 0.3876
H 2.5950 3.4066 -0.3792
H 1.6183 2.8788 1.0254

18
C=C/C=C\C(=O)S(C)(=O)=O conformer 2, 5.17 kcal/mol
C 2.4737 -1.7172 -0.0159
C 2.6929 -0.5541 0.6098
C 2.0688 0.7351 0.3413
C 0.8181 1.0588 -0.0507
C -0.3046 0.1470 -0.2518
O -0.3178 -1.0200 -0.5568
S -1.9183 0.9827 0.0427
C -3.0772 -0.2594 -0.4257
O -2.0321 1.2217 1.4521
O -2.0007 2.0774 -0.8823
H 3.0380 -2.5926 0.2717
H 1.7608 -1.8129 -0.8172
H 3.4630 -0.5189 1.3714
H 2.7072 1.5853 0.5567
H 0.5582 2.1069 -0.1179
H -2.9401 -1.1319 0.2042
H -2.9384 -0.5018 -1.4744
H -4.0515 0.1938 -0.2574

18
C=C/C=C\C(=O)S(C)(=O)=O conformer 3, 7.01 kcal/mol
C -1.0074 -1.5745 -1.5031
C 0.1314 -2.0149 -0.9605
C 1.3857 -1.2798 -1.0684
C 1.5338 0.0405 -0.8753
C 0.5268 0.9782 -0.3606
O 0.4929 2.1490 -0.6471
S -0.6483 0.4743 1.0042
C -0.5734 1.9341 1.9966
O -0.0754 -0.6102 1.7471
O -1.9753 0.3777 0.4694
H -1.9292 -2.1254 -1.3976
H -1.0403 -0.6531 -2.0688
H 0.1584 -2.9685 -0.4491
H 2.2635 -1.8410 -1.3679
H 2.4724 0.5254 -1.1119
H -1.2514 1.7356 2.8237
H 0.4418 2.0688 2.3583
H -0.9062 2.7837 1.4110

CC(=O)O/C=C/[C@@H](O)C(F)(F)F:

{"conformer": "1", "shape": "C1-C2-O4-C5 -179°; C2-O4-C5-C6 -180°; C5-C6-C7-O8 124°; C6-C7-O8-H19 179°; C6-C7-C9-F10 -174°", "delta_e_kcal_per_mol": 0.00}
{"conformer": "2", "shape": "C1-C2-O4-C5 -179°; C2-O4-C5-C6 -179°; C5-C6-C7-O8 0°; C6-C7-O8-H19 -176°; C6-C7-C9-F10 -179°", "delta_e_kcal_per_mol": 0.34}
{"conformer": "3", "shape": "C1-C2-O4-C5 177°; C2-O4-C5-C6 172°; C5-C6-C7-O8 10°; C6-C7-O8-H19 59°; C6-C7-C9-F10 -67°", "delta_e_kcal_per_mol": 0.42}
{"conformer": "4", "shape": "C1-C2-O4-C5 180°; C2-O4-C5-C6 177°; C5-C6-C7-O8 118°; C6-C7-O8-H19 -46°; C6-C7-C9-F10 63°", "delta_e_kcal_per_mol": 0.72}
{"conformer": "5", "shape": "C1-C2-O4-C5 -177°; C2-O4-C5-C6 -171°; C5-C6-C7-O8 -8°; C6-C7-O8-H19 -67°; C6-C7-C9-F10 -64°", "delta_e_kcal_per_mol": 1.85}

19
CC(=O)O/C=C/[C@@H](O)C(F)(F)F conformer 1, 0.00 kcal/mol
C -3.0188 2.1006 -1.4427
C -2.0894 1.7330 -0.3313
O -2.0190 2.2578 0.7434
O -1.3017 0.6800 -0.7091
C -0.4012 0.2156 0.2179
C 0.3947 -0.7995 -0.0918
C 1.3796 -1.3288 0.8910
O 1.1363 -2.7059 1.0675
C 2.8090 -1.1245 0.3996
F 3.6728 -1.7309 1.2315
F 3.0093 -1.6283 -0.8159
F 3.1257 0.1697 0.3686
H -2.4457 2.3356 -2.3369
H -3.6590 1.2520 -1.6741
H -3.6179 2.9520 -1.1426
H -0.4080 0.7323 1.1661
H 0.3424 -1.2778 -1.0598
H 1.3066 -0.7777 1.8335
H 1.7844 -3.0552 1.6850

19
CC(=O)O/C=C/[C@@H](O)C(F)(F)F conformer 2, 0.34 kcal/mol
C 1.6814 2.4767 -2.5341
C 0.5259 2.0292 -1.6961
O -0.5819 2.4847 -1.7103
O 0.9110 0.9998 -0.8841
C -0.0518 0.4667 -0.0574
C 0.2866 -0.5148 0.7685
C -0.7027 -1.1446 1.6922
O -1.9604 -0.5422 1.5357
C -0.8132 -2.6428 1.4264
F -1.7169 -3.1871 2.2584
F 0.3559 -3.2504 1.6524
F -1.1926 -2.9243 0.1870
H 1.3630 3.2828 -3.1844
H 2.0515 1.6394 -3.1217
H 2.4908 2.8102 -1.8883
H -1.0372 0.8945 -0.1399
H 1.3002 -0.8889 0.7932
H -0.3461 -1.0645 2.7255
H -2.5636 -0.9244 2.1770

19
CC(=O)O/C=C/[C@@H](O)C(F)(F)F conformer 3, 0.42 kcal/mol
C -0.9216 2.0905 -3.1428
C 0.0623 1.4614 -2.2086
O 1.2497 1.6229 -2.2109
O -0.5846 0.6405 -1.3275
C 0.2058 -0.0611 -0.4457
C -0.3666 -0.7485 0.5343
C 0.4419 -1.5615 1.5021
O 1.8255 -1.3551 1.4121
C -0.0196 -1.3050 2.9337
F 0.2481 -0.0478 3.3071
F 0.5875 -2.1174 3.7937
F -1.3378 -1.4946 3.0562
H -1.7599 2.4993 -2.5848
H -0.4269 2.8650 -3.7169
H -1.3100 1.3262 -3.8137
H 1.2665 -0.0147 -0.6349
H -1.4424 -0.7499 0.6423
H 0.2818 -2.6269 1.3283
H 2.0004 -0.4233 1.5759

19
CC(=O)O/C=C/[C@@H](O)C(F)(F)F conformer 4, 0.72 kcal/mol
C 0.8949 -3.2993 -1.8619
C 0.3611 -1.9035 -1.8589
O -0.0117 -1.2782 -2.8100
O 0.3470 -1.4096 -0.5809
C -0.1145 -0.1276 -0.4194
C -0.2112 0.3930 0.7990
C -0.7342 1.7763 0.9950
O -1.9209 1.8007 1.7612
C 0.2594 2.6373 1.7603
F 1.3904 2.7638 1.0584
F 0.5730 2.1064 2.9425
F -0.2216 3.8590 1.9763
H 0.2765 -3.9252 -1.2219
H 1.9034 -3.3055 -1.4542
H 0.8950 -3.6810 -2.8759
H -0.3710 0.3894 -1.3326
H 0.0585 -0.1804 1.6758
H -0.8743 2.2679 0.0274
H -2.4998 1.1166 1.4198

CC(=O)O/C=C\[C@@H](O)C(F)(F)F:

{"conformer": "1", "shape": "C1-C2-O4-C5 180°; C2-O4-C5-C6 179°; C5-C6-C7-O8 139°; C6-C7-O8-H19 -178°; C6-C7-C9-F10 -175°", "delta_e_kcal_per_mol": 0.00}
{"conformer": "2", "shape": "C1-C2-O4-C5 -179°; C2-O4-C5-C6 -178°; C5-C6-C7-O8 125°; C6-C7-O8-H19 55°; C6-C7-C9-F10 177°", "delta_e_kcal_per_mol": 0.54}
{"conformer": "3", "shape": "C1-C2-O4-C5 -179°; C2-O4-C5-C6 -178°; C5-C6-C7-O8 123°; C6-C7-O8-H19 -47°; C6-C7-C9-F10 -57°", "delta_e_kcal_per_mol": 1.04}
{"conformer": "4", "shape": "C1-C2-O4-C5 -175°; C2-O4-C5-C6 -65°; C5-C6-C7-O8 103°; C6-C7-O8-H19 -61°; C6-C7-C9-F10 60°; hydrogen bond O8-H···O3 2.02 Å", "delta_e_kcal_per_mol": 1.21}

19
CC(=O)O/C=C\[C@@H](O)C(F)(F)F conformer 1, 0.00 kcal/mol
C 1.0958 -1.1431 -2.9165
C 1.1195 -1.6579 -1.5131
O 1.6874 -2.6356 -1.1196
O 0.3816 -0.8368 -0.7034
C 0.3046 -1.1789 0.6275
C -0.3765 -0.4154 1.4737
C -1.0954 0.8319 1.0837
O -2.3311 0.8517 1.7606
C -0.2865 2.0678 1.4596
F -0.9946 3.1785 1.1918
F 0.8427 2.1336 0.7532
F 0.0309 2.1019 2.7509
H 1.7003 -1.7850 -3.5461
H 1.4761 -0.1242 -2.9369
H 0.0694 -1.1210 -3.2767
H 0.8281 -2.0805 0.9019
H -0.4211 -0.7031 2.5132
H -1.2200 0.8755 -0.0004
H -2.8111 1.6406 1.4966

19
CC(=O)O/C=C\[C@@H](O)C(F)(F)F conformer 2, 0.54 kcal/mol
C -0.5778 -3.2669 -0.6894
C -1.2559 -1.9720 -1.0021
O -2.2983 -1.8286 -1.5727
O -0.5044 -0.9272 -0.5314
C -1.0037 0.3382 -0.7301
C -0.3128 1.3984 -0.3263
C 1.0359 1.3299 0.3181
O 1.9990 2.1142 -0.3478
C 0.9624 1.7566 1.7788
F 2.1417 1.6447 2.3838
F 0.5786 3.0396 1.8801
F 0.0845 1.0160 2.4575
H -1.1667 -4.0864 -1.0838
H 0.4186 -3.2717 -1.1260
H -0.4673 -3.3664 0.3884
H -1.9648 0.3823 -1.2175
H -0.7488 2.3749 -0.4866
H 1.4078 0.3081 0.3102
H 1.6722 3.0163 -0.4034

19
CC(=O)O/C=C\[C@@H](O)C(F)(F)F conformer 3, 1.04 kcal/mol
C -0.0087 -1.7729 2.8559
C -0.2441 -0.3459 2.4791
O -0.4783 0.5624 3.2227
O -0.1528 -0.2016 1.1187
C -0.3237 1.0663 0.6145
C -0.2977 1.2772 -0.6983
C -0.1453 0.1977 -1.7199
O -1.2133 0.1913 -2.6464
C 1.1129 0.4019 -2.5480
F 1.1303 1.5897 -3.1528
F 1.2325 -0.5347 -3.4864
F 2.1925 0.3293 -1.7617
H -0.0971 -1.8807 3.9303
H -0.7337 -2.4081 2.3514
H 0.9827 -2.0759 2.5260
H -0.4678 1.8381 1.3539
H -0.4260 2.2883 -1.0567
H -0.0318 -0.7736 -1.2343
H -2.0305 0.2511 -2.1481

19
CC(=O)O/C=C\[C@@H](O)C(F)(F)F conformer 4, 1.21 kcal/mol
C 1.4249 0.6976 2.7443
C 1.0021 -0.1516 1.5882
O 1.7282 -0.5946 0.7386
O -0.3398 -0.3573 1.6226
C -0.9155 -1.2118 0.6879
C -0.9481 -0.9960 -0.6200
C -0.2834 0.1498 -1.3197
O 0.8977 -0.2510 -1.9672
C -1.1933 0.7138 -2.3969
F -2.3312 1.1568 -1.8459
F -1.5183 -0.2013 -3.3106
F -0.6249 1.7373 -3.0279
H 1.1188 0.2263 3.6752
H 0.9253 1.6624 2.6835
H 2.4998 0.8302 2.7206
H -1.3768 -2.0677 1.1560
H -1.4387 -1.7380 -1.2344
H -0.1052 0.9745 -0.6236
H 1.4784 -0.5794 -1.2706

OCCC/C=N/O:

{"conformer": "1", "shape": "H8-O1-C2-C3 -76°; O1-C2-C3-C4 51°; C2-C3-C4-C5 53°; C3-C4-C5-N6 -98°; C5-N6-O7-H16 178°", "delta_e_kcal_per_mol": 0.00}
{"conformer": "2", "shape": "H8-O1-C2-C3 -44°; O1-C2-C3-C4 89°; C2-C3-C4-C5 -70°; C3-C4-C5-N6 9°; C5-N6-O7-H16 179°; hydrogen bond O1-H···N6 1.93 Å", "delta_e_kcal_per_mol": 0.94}
{"conformer": "3", "shape": "H8-O1-C2-C3 69°; O1-C2-C3-C4 -69°; C2-C3-C4-C5 71°; C3-C4-C5-N6 -114°; C5-N6-O7-H16 179°", "delta_e_kcal_per_mol": 1.05}
{"conformer": "4", "shape": "H8-O1-C2-C3 178°; O1-C2-C3-C4 -63°; C2-C3-C4-C5 177°; C3-C4-C5-N6 115°; C5-N6-O7-H16 -180°", "delta_e_kcal_per_mol": 1.30}
{"conformer": "5", "shape": "H8-O1-C2-C3 -67°; O1-C2-C3-C4 -61°; C2-C3-C4-C5 179°; C3-C4-C5-N6 1°; C5-N6-O7-H16 -180°", "delta_e_kcal_per_mol": 1.53}

16
OCCC/C=N/O conformer 1, 0.00 kcal/mol
O -0.0029 -2.0046 0.4856
C 0.9411 -1.0160 0.8567
C 1.4422 -0.2080 -0.3340
C 0.2934 0.3477 -1.1833
C -0.6849 1.1208 -0.3627
N -1.7504 0.5414 0.0279
O -2.5173 1.3905 0.8382
H -0.8371 -1.5535 0.3202
H 0.5128 -0.3468 1.6079
H 1.7731 -1.5415 1.3217
H 2.0718 0.6048 0.0370
H 2.0638 -0.8388 -0.9699
H 0.6914 0.9858 -1.9720
H -0.2316 -0.4787 -1.6591
H -0.4767 2.1419 -0.0504
H -3.2885 0.8551 1.0362

16
OCCC/C=N/O conformer 2, 0.94 kcal/mol
O 1.8718 -0.8707 -0.5275
C 1.3240 0.2537 -1.1822
C -0.1978 0.2237 -1.3122
C -0.9855 0.8434 -0.1593
C -0.9839 0.1367 1.1570
N -0.2206 -0.8518 1.3949
O -0.4114 -1.3350 2.6958
H 1.3135 -1.0455 0.2411
H 1.7671 0.2620 -2.1769
H 1.6278 1.1833 -0.6836
H -0.5128 -0.8078 -1.4784
H -0.4687 0.7861 -2.2078
H -0.6334 1.8652 0.0150
H -2.0323 0.9467 -0.4561
H -1.6595 0.4821 1.9367
H 0.2015 -2.0721 2.7434

16
OCCC/C=N/O conformer 3, 1.05 kcal/mol
O 0.2542 -1.2247 -1.5039
C 1.1808 -1.3162 -0.4352
C 0.5730 -1.0032 0.9226
C 0.1905 0.4693 1.0982
C -0.9988 0.8688 0.2904
N -0.8648 1.7065 -0.6600
O -2.0951 1.9299 -1.3000
H 0.0248 -0.3007 -1.6257
H 1.5402 -2.3436 -0.4462
H 2.0416 -0.6628 -0.6128
H -0.3002 -1.6408 1.0745
H 1.3024 -1.2657 1.6917
H -0.0350 0.6576 2.1496
H 1.0290 1.1099 0.8218
H -1.9736 0.4326 0.4998
H -1.8690 2.5831 -1.9651

16
OCCC/C=N/O conformer 4, 1.30 kcal/mol
O -2.4312 -0.0681 1.2398
C -1.1447 0.1193 1.8168
C -0.2091 0.5779 0.7213
C -0.0388 -0.4773 -0.3701
C 0.8225 0.0138 -1.4818
N 1.9436 -0.5444 -1.7090
O 2.5983 0.0831 -2.7841
H -3.0257 -0.3914 1.9171
H -1.1858 0.8703 2.6096
H -0.7795 -0.8170 2.2502
H -0.6056 1.4992 0.2899
H 0.7614 0.8144 1.1608
H 0.4057 -1.3825 0.0438
H -1.0232 -0.7345 -0.7627
H 0.5026 0.8605 -2.0866
H 3.4096 -0.4233 -2.8549

OCCC/C=N\O:

{"conformer": "1", "shape": "H8-O1-C2-C3 78°; O1-C2-C3-C4 -59°; C2-C3-C4-C5 -62°; C3-C4-C5-N6 98°; C5-N6-O7-H16 178°; hydrogen bond O1-H···O7 2.04 Å", "delta_e_kcal_per_mol": 0.00}
{"conformer": "2", "shape": "H8-O1-C2-C3 -74°; O1-C2-C3-C4 66°; C2-C3-C4-C5 -82°; C3-C4-C5-N6 102°; C5-N6-O7-H16 176°; hydrogen bond O1-H···O7 1.99 Å", "delta_e_kcal_per_mol": 1.56}
{"conformer": "3", "shape": "H8-O1-C2-C3 180°; O1-C2-C3-C4 57°; C2-C3-C4-C5 57°; C3-C4-C5-N6 78°; C5-N6-O7-H16 178°", "delta_e_kcal_per_mol": 2.51}
{"conformer": "4", "shape": "H8-O1-C2-C3 -178°; O1-C2-C3-C4 63°; C2-C3-C4-C5 -180°; C3-C4-C5-N6 -82°; C5-N6-O7-H16 -179°", "delta_e_kcal_per_mol": 2.57}
{"conformer": "5", "shape": "H8-O1-C2-C3 -179°; O1-C2-C3-C4 179°; C2-C3-C4-C5 -67°; C3-C4-C5-N6 101°; C5-N6-O7-H16 178°", "delta_e_kcal_per_mol": 2.98}

16
OCCC/C=N\O conformer 1, 0.00 kcal/mol
O -0.2239 -1.0435 1.7642
C -1.1908 -0.5238 0.8708
C -0.8899 -0.8736 -0.5785
C 0.4726 -0.3539 -1.0543
C 0.5553 1.1372 -1.0003
N 1.0809 1.8616 -0.0904
O 1.6411 1.0750 0.9427
H 0.5432 -0.4658 1.7068
H -1.2740 0.5614 0.9873
H -2.1464 -0.9597 1.1576
H -0.9015 -1.9581 -0.6896
H -1.6854 -0.4699 -1.2101
H 0.6344 -0.6668 -2.0857
H 1.2629 -0.7902 -0.4481
H 0.1078 1.7257 -1.7926
H 2.0137 1.7444 1.5204

16
OCCC/C=N\O conformer 2, 1.56 kcal/mol
O 1.5395 -0.4036 -1.0639
C 1.6360 -0.2793 0.3402
C 0.6747 0.7383 0.9325
C -0.8053 0.3531 0.7891
C -1.3901 0.6783 -0.5494
N -1.6242 -0.1046 -1.5283
O -1.1849 -1.4227 -1.2461
H 0.7322 -0.8895 -1.2619
H 2.6594 0.0300 0.5488
H 1.4789 -1.2493 0.8251
H 0.9047 0.8308 1.9962
H 0.8565 1.7137 0.4771
H -0.9343 -0.7076 1.0007
H -1.3858 0.9099 1.5254
H -1.6830 1.7009 -0.7571
H -1.4743 -1.8983 -2.0283

16
OCCC/C=N\O conformer 3, 2.51 kcal/mol
O -2.3916 0.0690 0.0571
C -1.3239 0.9586 -0.2538
C -0.2093 0.7172 0.7393
C 0.2701 -0.7384 0.7586
C 0.7304 -1.2069 -0.5858
N 1.8505 -0.9440 -1.1394
O 2.6443 -0.1302 -0.3082
H -3.1031 0.2190 -0.5666
H -0.9647 0.7809 -1.2720
H -1.6575 1.9971 -0.1881
H -0.5593 0.9843 1.7370
H 0.6261 1.3716 0.4906
H -0.5436 -1.3788 1.0910
H 1.0952 -0.8287 1.4639
H 0.0869 -1.8232 -1.2007
H 3.4496 -0.0471 -0.8227

16
OCCC/C=N\O conformer 4, 2.57 kcal/mol
O 0.3100 -1.3541 2.2240
C -0.6036 -1.4111 1.1343
C -0.6234 -0.0529 0.4723
C 0.7407 0.3180 -0.1145
C 0.7099 1.6663 -0.7576
N 0.2924 1.9379 -1.9331
O -0.1417 0.7734 -2.5958
H 0.3563 -2.2205 2.6293
H -1.6057 -1.6668 1.4880
H -0.2905 -2.1712 0.4116
H -1.3695 -0.0562 -0.3227
H -0.9267 0.6924 1.2099
H 1.4868 0.3114 0.6773
H 1.0239 -0.4262 -0.8591
H 1.0399 2.5411 -0.2112
H -0.3989 1.1185 -3.4528

COC(=O)C[C@@H](OC(C)=O)C(=O)O:

{"conformer": "1", "shape": "C1-O2-C3-O4 1°; O2-C3-C5-C6 -162°; C3-C5-C6-O7 69°; C5-C6-O7-C8 -167°; C6-O7-C8-C9 178°", "delta_e_kcal_per_mol": 0.00}
{"conformer": "2", "shape": "C1-O2-C3-O4 -1°; O2-C3-C5-C6 160°; C3-C5-C6-O7 -63°; C5-C6-O7-C8 -154°; C6-O7-C8-C9 -175°", "delta_e_kcal_per_mol": 0.21}
{"conformer": "3", "shape": "C1-O2-C3-O4 0°; O2-C3-C5-C6 169°; C3-C5-C6-O7 178°; C5-C6-O7-C8 -85°; C6-O7-C8-C9 -179°", "delta_e_kcal_per_mol": 0.70}
{"conformer": "4", "shape": "C1-O2-C3-O4 -1°; O2-C3-C5-C6 168°; C3-C5-C6-O7 -63°; C5-C6-O7-C8 -86°; C6-O7-C8-C9 -179°", "delta_e_kcal_per_mol": 0.87}
{"conformer": "5", "shape": "C1-O2-C3-O4 -3°; O2-C3-C5-C6 -22°; C3-C5-C6-O7 178°; C5-C6-O7-C8 -155°; C6-O7-C8-C9 172°; hydrogen bond O13-H···O10 1.83 Å", "delta_e_kcal_per_mol": 1.37}